Geometry (computed, gas phase, Å, at the energy minimum)

O=C(O)COP(=O)(O)O, C2H5O6P:

14
C2H5O6P
O -0.794 -1.078 -1.809
H -0.061 0.640 1.613
C 1.569 -0.124 0.503
O 2.484 -0.042 1.471
H 0.139 -1.260 -1.612
H 3.131 -0.742 1.315
H -3.355 0.557 -0.792
C 0.478 0.900 0.701
O -1.728 -0.931 0.615
P -1.410 -0.252 -0.635
H 0.930 1.882 0.818
O -2.612 0.423 -1.386
O -0.387 0.956 -0.409
O 1.618 -0.930 -0.393

Rotational constants (GHz): 3.183, 0.929, 0.861

C/C=C/c1ccncc1, C8H9N:

18
C8H9N
H -3.042 -1.850 1.683
C 1.437 0.210 -2.361
C 1.016 1.653 -0.118
H 1.619 -0.350 -3.269
C -1.150 -1.194 0.929
H 0.074 -1.236 -1.582
H -0.987 -1.931 0.151
H -1.661 -2.488 2.555
C 0.342 0.438 -0.234
C 1.866 2.070 -1.135
C -2.046 -1.599 2.052
N 2.089 1.373 -2.249
C -0.550 -0.003 0.844
H 0.883 2.270 0.761
C 0.568 -0.291 -1.404
H -0.710 0.718 1.639
H -2.142 -0.802 2.787
H 2.393 3.012 -1.050

Rotational constants (GHz): 5.315, 0.867, 0.749

C/C=C\c1ccncc1, C8H9N:

18
C8H9N
H -0.104 0.419 3.225
C -0.383 0.976 -1.949
H -1.069 -0.986 -1.966
N 0.446 -1.459 2.603
H 0.316 -2.613 -0.557
H 0.985 2.601 -2.102
H -0.755 1.240 0.992
H 0.908 1.893 -0.487
H -0.391 2.934 -1.070
C -0.365 0.239 1.103
H -0.722 1.088 -2.972
C 0.213 -1.903 0.252
C 0.547 -2.272 1.547
H 0.912 -3.271 1.750
C -0.243 -0.607 0.000
C -0.604 -0.210 -1.369
C -0.011 -0.228 2.362
C 0.320 2.159 -1.361

Rotational constants (GHz): 3.887, 1.096, 0.906

CSC[C@H](C)OC(=O)CS, C6H12O2S2:

22
C6H12O2S2
S -3.951 -1.146 -1.065
H 1.332 -1.250 -1.570
H 2.180 -2.725 -1.079
H -3.111 -0.168 0.926
C 0.490 1.022 0.244
O -0.840 0.549 0.535
H -2.403 -1.762 0.689
S 1.412 -1.569 0.822
C 2.042 -1.668 -0.862
H 2.485 0.571 0.885
C -1.421 -0.243 -0.379
H 1.525 2.894 0.419
H -3.107 -1.659 -1.967
H 0.279 2.636 1.648
H 1.256 0.365 2.135
C 1.472 0.213 1.076
C -2.686 -0.839 0.184
H -0.182 3.048 -0.009
O -0.983 -0.469 -1.477
H 3.005 -1.167 -0.936
C 0.529 2.492 0.598
H 0.676 0.875 -0.818

Rotational constants (GHz): 1.406, 0.550, 0.455

FC(F)[C@H]1CC[C@H]2CCC[C@@H]2N1, C9H15F2N:

27
C9H15F2N
H 0.705 -0.882 -2.782
C -0.004 -0.117 2.133
H -0.569 1.675 1.034
H -1.117 0.581 -3.265
H 1.817 1.609 0.838
N 1.096 -1.094 0.156
H 1.865 -1.175 2.080
H 0.201 0.424 3.056
H 1.986 -1.299 -0.280
F 2.569 1.162 2.620
C -1.106 -0.074 -0.081
C 0.256 -0.294 -0.719
H -2.103 -0.821 -2.919
C 1.323 -0.463 1.453
C -1.360 -0.148 -2.495
C 2.231 0.752 1.367
H -1.918 0.799 1.734
C -0.101 -0.930 -2.051
H -1.691 1.629 -1.262
C -1.897 0.558 -1.220
C -0.959 0.671 1.230
H -0.482 -1.059 2.406
F 3.390 0.406 0.738
H -0.333 -1.982 -1.875
H -1.510 -1.071 0.128
H -2.973 0.440 -1.099
H 0.686 0.702 -0.923

Rotational constants (GHz): 1.765, 0.603, 0.514

FC(F)[C@H]1CC[C@@H]2CCC[C@H]2N1, C9H15F2N:

27
C9H15F2N
H -0.467 2.137 -0.415
C -1.074 1.243 -0.587
H -0.594 1.194 -2.704
H -1.086 -0.773 3.499
C -0.591 0.522 -1.847
H 0.541 -1.693 -3.066
C 1.212 -0.857 -2.873
H -2.244 0.889 2.246
H -1.271 -0.305 -2.068
F 1.256 -0.069 -3.978
H 1.468 -1.189 2.398
H -2.106 1.574 -0.717
C -1.184 0.834 2.002
C 0.476 -1.003 1.987
H -0.778 1.844 2.092
N 0.867 -0.930 -0.504
C 0.814 -0.047 -1.666
H 0.009 -1.967 1.783
C 0.498 -0.202 0.697
H 0.200 0.403 3.641
H 1.147 0.681 0.840
C -0.408 -0.145 2.924
H 1.530 0.787 -1.589
C -0.931 0.306 0.595
F 2.468 -1.359 -2.699
H 1.806 -1.299 -0.415
H -1.559 -0.576 0.423

Rotational constants (GHz): 2.079, 0.526, 0.437